Calculated bond dissociation enthalpy by substituent (gas phase, 298.15 K, from a machine-learned potential, ±2 kJ/mol)

| substituent | molecule | product | bond dissociation enthalpy (kJ/mol) |
| --- | --- | --- | --- |
| mercapto | CC(=O)ON1CCC(S)C1 | CC(=O)ON1C[CH]C(S)C1 + [H] | 403 |
| methylthio | CSC1CCN(OC(C)=O)C1 | CSC1[CH]CN(OC(C)=O)C1 + [H] | 407 |
| tert-butyl | CC(=O)ON1CCC(C(C)(C)C)C1 | CC(=O)ON1C[CH]C(C(C)(C)C)C1 + [H] | 408 |
| H | CC(=O)ON1CCCC1 | CC(=O)ON1C[CH]CC1 + [H] | 409 |
| amino | CC(=O)ON1CCC(N)C1 | CC(=O)ON1C[CH]C(N)C1 + [H] | 410 |
| benzyl | CC(=O)ON1CCC(Cc2ccccc2)C1 | CC(=O)ON1C[CH]C(Cc2ccccc2)C1 + [H] | 410 |
| cyclopropyl | CC(=O)ON1CCC(C2CC2)C1 | CC(=O)ON1C[CH]C(C2CC2)C1 + [H] | 410 |
| hydroxymethyl | CC(=O)ON1CCC(CO)C1 | CC(=O)ON1C[CH]C(CO)C1 + [H] | 413 |
| formyl | CC(=O)ON1CCC(C=O)C1 | CC(=O)ON1C[CH]C(C=O)C1 + [H] | 414 |
| acetoxy | CC(=O)OC1CCN(OC(C)=O)C1 | CC(=O)OC1[CH]CN(OC(C)=O)C1 + [H] | 414 |
| carboxy | CC(=O)ON1CCC(C(=O)O)C1 | CC(=O)ON1C[CH]C(C(=O)O)C1 + [H] | 416 |
| methoxy | COC1CCN(OC(C)=O)C1 | COC1[CH]CN(OC(C)=O)C1 + [H] | 420 |